Computed positions (Å) and forces (eV/Å, ±0.009), distorted molecules. Atoms in the order of the SMILES, hydrogens last

C=C(C)CC(=O)C(=O)C[S@@](C)=O

Energy above the relaxed shape: 7.095 eV

24
positions, forces
C 0.853 -0.581 2.141 0.622 -6.147 -4.055
C 1.575 -0.064 1.140 -6.313 8.934 14.921
C 1.723 1.486 1.382 -0.406 -0.309 -3.523
C 1.989 -0.382 0.024 8.129 -9.647 -10.420
C 1.253 -0.236 -1.124 -5.879 4.711 -9.150
O 1.379 0.551 -2.186 1.188 -3.160 4.696
C -0.184 -0.959 -1.360 3.312 -3.436 3.043
O -0.288 -2.112 -0.889 -0.280 2.129 -1.225
C -1.262 -0.255 -2.010 0.458 -1.751 -8.326
S -2.032 0.844 -1.100 -5.190 2.766 3.136
C -2.699 -0.286 0.213 -1.569 5.620 1.194
O -1.163 1.801 -0.411 1.172 0.071 0.148
H 0.285 -0.254 2.901 -1.001 2.347 2.516
H 0.566 -1.704 2.000 0.751 1.559 0.185
H 2.712 1.721 1.127 2.110 0.383 0.935
H 1.338 2.098 0.511 -0.735 -0.988 0.703
H 1.321 1.908 2.250 -0.188 0.221 1.382
H 1.888 -1.669 0.000 0.710 2.493 -0.081
H 3.063 -0.146 -0.236 -0.879 -0.054 0.428
H -2.107 -0.983 -2.596 2.277 1.775 2.105
H -0.915 0.480 -3.041 -0.365 -2.267 3.097
H -1.872 -0.569 0.816 0.150 -1.032 0.606
H -3.469 -0.813 -0.204 -0.943 -2.790 -1.178
H -3.521 0.459 0.825 2.869 -1.428 -1.136

CN(/C=C/CF)CS

Energy above the relaxed shape: 9.214 eV

18
positions, forces
C 0.214 0.964 -1.395 -2.735 3.836 -13.819
N 0.679 0.854 -0.221 0.653 -5.692 7.870
C 0.301 -0.306 0.479 -6.733 -2.890 -11.429
C -0.712 -1.381 -0.057 7.425 12.510 -6.885
C -0.939 -2.456 0.569 4.615 -7.745 10.124
F -0.396 -3.737 0.266 1.373 -0.578 -1.801
C 0.948 1.883 0.724 -4.434 8.633 -15.467
S -0.579 2.899 0.995 3.392 5.370 -4.076
H 0.178 0.264 -2.325 2.048 -1.126 2.381
H -0.833 1.118 -1.844 -0.245 0.979 2.823
H 0.748 1.796 -2.072 -0.690 -1.022 1.912
H 0.668 -0.315 1.317 3.259 -0.711 9.126
H -0.742 -1.394 -1.240 -0.562 0.349 2.504
H -0.459 -2.478 1.723 -1.838 0.916 -2.419
H -1.840 -2.757 0.578 -7.019 -1.422 0.543
H 1.652 2.621 -0.155 -1.476 -1.467 3.457
H 1.385 1.563 1.424 6.157 -4.049 10.090
H -0.903 2.028 1.672 -3.191 -5.891 5.064

CC(=O)CC(=O)NCCCO

Energy above the relaxed shape: 0.177 eV

24
positions, forces
C 2.144 -0.691 -3.089 0.024 0.003 0.020
C 1.101 -0.947 -2.039 0.016 0.012 -0.026
O 1.150 -1.925 -1.321 -0.008 -0.032 0.031
C -0.012 0.077 -1.966 -0.024 0.048 0.011
C -0.738 0.312 -0.650 0.065 -0.156 0.040
O -1.279 1.398 -0.462 -0.040 0.110 -0.003
N -0.779 -0.709 0.216 -0.030 0.092 -0.034
C -1.471 -0.616 1.490 0.021 -0.042 0.032
C -0.577 -0.155 2.635 0.007 0.000 -0.014
C 0.007 1.233 2.417 -0.083 0.045 -0.112
O -0.988 2.216 2.232 -1.026 -0.177 -2.998
H 1.676 -0.441 -4.040 -0.012 0.003 -0.018
H 2.741 0.171 -2.789 -0.008 -0.005 -0.006
H 2.786 -1.559 -3.198 -0.004 0.004 0.003
H -0.766 -0.238 -2.695 -0.002 0.003 -0.004
H 0.346 1.047 -2.309 -0.009 -0.013 0.007
H -0.221 -1.519 -0.014 0.015 -0.015 -0.011
H -1.888 -1.598 1.712 0.007 0.010 -0.006
H -2.298 0.079 1.364 -0.017 0.016 -0.002
H -1.177 -0.147 3.547 -0.006 0.000 0.002
H 0.238 -0.868 2.780 0.004 -0.022 0.000
H 0.699 1.218 1.568 0.027 -0.018 0.000
H 0.582 1.522 3.296 0.008 0.008 0.022
H -1.311 2.131 1.222 1.077 0.126 3.065

OCC[C@@H]1OCOO1

Energy above the relaxed shape: 0.369 eV

16
positions, forces
O 0.674 0.201 -2.272 0.004 -0.011 -0.002
C 0.488 1.335 -1.453 -0.012 0.020 0.001
C -0.535 1.109 -0.346 -0.006 0.033 0.010
C 0.010 0.224 0.743 -0.011 -0.007 -0.005
O 0.410 -1.053 0.249 0.026 0.098 -0.064
C -0.145 -1.985 1.155 -4.275 4.127 -1.606
O -0.450 -1.244 2.307 -0.087 0.131 0.018
O -1.011 -0.060 1.673 0.007 -0.011 0.014
H 0.807 -0.555 -1.693 -0.002 0.000 -0.005
H 0.139 2.130 -2.109 0.002 -0.009 0.011
H 1.438 1.664 -1.015 0.002 -0.003 -0.003
H -0.804 2.067 0.103 0.006 -0.016 -0.004
H -1.434 0.654 -0.761 0.000 -0.004 -0.004
H 0.866 0.672 1.256 0.004 -0.002 0.000
H 0.504 -2.644 1.405 4.403 -4.421 1.653
H -1.045 -2.427 0.725 -0.062 0.077 -0.014

CN(C)c1cccc(C[N+](=O)[O-])c1

Energy above the relaxed shape: 4.800 eV

25
positions, forces
C -1.010 2.933 1.087 0.865 -0.328 -6.047
N 0.101 2.107 0.339 -3.947 -1.120 4.599
C 0.151 2.415 -0.993 2.312 2.759 -3.892
C -0.060 0.690 0.673 3.624 2.163 -9.295
C -0.614 0.207 1.745 -1.101 1.376 3.703
C -0.527 -1.073 2.030 2.493 -4.841 -5.567
C 0.048 -2.048 1.018 -1.368 -0.059 4.039
C 0.597 -1.586 -0.134 -0.931 3.865 -0.094
C 1.254 -2.441 -1.068 -1.678 -6.757 1.647
N 0.115 -2.951 -2.069 3.852 10.035 -5.543
O -0.074 -2.078 -3.109 1.558 -1.653 3.400
O -0.550 -3.843 -2.043 -3.863 -7.373 2.308
C 0.447 -0.186 -0.456 -3.921 -3.630 11.080
H -0.708 2.946 2.006 1.372 0.251 5.537
H -0.918 3.924 0.648 -0.163 0.026 0.218
H -2.027 2.588 0.990 -0.207 -0.478 -0.278
H 1.217 2.272 -1.324 -0.981 -0.440 -0.254
H 0.099 3.535 -1.175 -0.204 -1.054 0.700
H -0.546 2.025 -1.756 0.026 -0.588 0.660
H -0.968 0.846 2.525 -0.340 0.469 0.175
H -0.923 -1.480 2.836 -1.657 -1.656 3.685
H 0.072 -3.162 1.290 0.034 1.863 -0.411
H 1.531 -3.528 -0.444 -0.510 3.035 -1.967
H 2.067 -2.109 -1.608 1.226 0.782 -1.310
H 0.851 0.155 -1.215 3.506 3.358 -7.094

F/C=C\OCBr

Energy above the relaxed shape: 1.152 eV

10
positions, forces
F 0.738 -0.134 2.653 -3.296 1.549 -1.503
C -0.463 0.351 1.917 0.264 -1.860 5.197
C -0.405 0.320 0.638 1.685 0.388 -4.089
O 0.916 0.047 0.011 -4.309 -0.523 -0.957
C 0.585 -0.415 -1.316 2.176 0.674 -0.011
Br 0.021 1.133 -2.445 0.002 -0.528 0.208
H -1.469 0.418 2.512 2.577 0.047 -0.912
H -1.278 0.606 -0.046 1.604 -0.477 1.108
H -0.163 -1.209 -1.456 0.069 0.542 0.634
H 1.552 -0.724 -1.764 -0.774 0.189 0.324